**Conformers (calculated, gas phase, atoms numbered as in the SMILES, hydrogens last, machine-learned potential, ±0.4 kJ/mol)**

O=C(B(O)O)c1ccc(F)cn1

conformer,shape,relative energy (kJ/mol)
1,O1-C2-B3-O4 -180°; C2-B3-O4-H13 0°; C2-B3-O5-H14 0°; O1-C2-C6-C7 0°; hydrogen bond O4-H···N12 1.95 Å; hydrogen bond O5-H···O1 2.27 Å,0.0
2,O1-C2-B3-O4 180°; C2-B3-O4-H13 -180°; C2-B3-O5-H14 0°; O1-C2-C6-C7 -179°; hydrogen bond O5-H···O1 2.13 Å,28.0
3,O1-C2-B3-O4 -57°; C2-B3-O4-H13 176°; C2-B3-O5-H14 -173°; O1-C2-C6-C7 -169°,63.5

O=C(B(O)O)c1ccccn1

conformer,shape,relative energy (kJ/mol)
1,O1-C2-B3-O4 -1°; C2-B3-O4-H12 -180°; C2-B3-O5-H13 0°; O1-C2-C6-C7 1°; hydrogen bond O5-H···N11 1.86 Å,0.0
2,O1-C2-B3-O4 0°; C2-B3-O4-H12 0°; C2-B3-O5-H13 -179°; O1-C2-C6-C7 171°; hydrogen bond O4-H···O1 2.13 Å,22.0

O=C(B(O)O)c1ncc(S)o1

conformer,shape,relative energy (kJ/mol)
1,O1-C2-B3-O4 179°; C2-B3-O4-H12 0°; C2-B3-O5-H13 -180°; O1-C2-C6-N7 -178°; C8-C9-S10-H15 121°; hydrogen bond O4-H···N7 1.94 Å,0.0
2,O1-C2-B3-O4 2°; C2-B3-O4-H12 0°; C2-B3-O5-H13 180°; O1-C2-C6-N7 6°; C8-C9-S10-H15 120°; hydrogen bond O4-H···O1 2.20 Å,16.0
3,O1-C2-B3-O4 83°; C2-B3-O4-H12 -177°; C2-B3-O5-H13 177°; O1-C2-C6-N7 1°; C8-C9-S10-H15 112°,42.4

O=C(B(O)OC(F)(F)F)c1cc(NO)co1

conformer,shape,relative energy (kJ/mol)
1,O1-C2-B3-O4 -1°; C2-B3-O4-H17 0°; C2-B3-O5-C6 -180°; B3-O5-C6-F7 61°; O1-C2-C10-C11 179°; hydrogen bond O4-H···O1 2.17 Å,0.0
2,O1-C2-B3-O4 164°; C2-B3-O4-H17 180°; C2-B3-O5-C6 176°; B3-O5-C6-F7 176°; O1-C2-C10-C11 -180°,24.2
3,O1-C2-B3-O4 -167°; C2-B3-O4-H17 177°; C2-B3-O5-C6 180°; B3-O5-C6-F7 -61°; O1-C2-C10-C11 -179°,27.8
4,O1-C2-B3-O4 -157°; C2-B3-O4-H17 176°; C2-B3-O5-C6 179°; B3-O5-C6-F7 56°; O1-C2-C10-C11 -178°,27.9
5,O1-C2-B3-O4 86°; C2-B3-O4-H17 -177°; C2-B3-O5-C6 175°; B3-O5-C6-F7 58°; O1-C2-C10-C11 0°,35.1

O=C(Br)c1nc(/N=N/[C@@H]2CCC[C@@H](/C=N/O)C2)cs1

conformer,shape,relative energy (kJ/mol)
1,O1-C2-C4-N5 179°; N5-C6-N7-N8 179°; N7-N8-C9-C10 -117°; C12-C13-C14-N15 121°; C14-N15-O16-H29 -179°; N8 on C9 axial; C14 on C13 equatorial,0.0
2,O1-C2-C4-N5 180°; N5-C6-N7-N8 -1°; N7-N8-C9-C10 -121°; C12-C13-C14-N15 119°; C14-N15-O16-H29 -179°; N8 on C9 axial; C14 on C13 equatorial,0.7
3,O1-C2-C4-N5 -178°; N5-C6-N7-N8 7°; N7-N8-C9-C10 -108°; C12-C13-C14-N15 129°; C14-N15-O16-H29 180°; N8 on C9 equatorial; C14 on C13 axial,3.4
4,O1-C2-C4-N5 180°; N5-C6-N7-N8 0°; N7-N8-C9-C10 -118°; C12-C13-C14-N15 -8°; C14-N15-O16-H29 -180°; N8 on C9 equatorial; C14 on C13 axial,3.8

O=C(Br)c1nc(/N=N/[C@@H]2CCC[C@@H](/C=N\O)C2)cs1

conformer,shape,relative energy (kJ/mol)
1,O1-C2-C4-N5 179°; N5-C6-N7-N8 177°; N7-N8-C9-C10 7°; C12-C13-C14-N15 -77°; C14-N15-O16-H29 -178°; N8 on C9 equatorial; C14 on C13 axial,0.0
2,O1-C2-C4-N5 0°; N5-C6-N7-N8 -8°; N7-N8-C9-C10 116°; C12-C13-C14-N15 -76°; C14-N15-O16-H29 -178°; N8 on C9 equatorial; C14 on C13 axial,9.7
3,O1-C2-C4-N5 180°; N5-C6-N7-N8 177°; N7-N8-C9-C10 -109°; C12-C13-C14-N15 -83°; C14-N15-O16-H29 -179°,14.4
4,O1-C2-C4-N5 -180°; N5-C6-N7-N8 -169°; N7-N8-C9-C10 -122°; C12-C13-C14-N15 -156°; C14-N15-O16-H29 178°,17.7
5,O1-C2-C4-N5 -179°; N5-C6-N7-N8 1°; N7-N8-C9-C10 -124°; C12-C13-C14-N15 -134°; C14-N15-O16-H29 180°,20.4